**Conformers, calculated (gas phase, atoms numbered as in the SMILES, hydrogens last, machine-learned potential, ±0.1 kcal/mol)**

CP(C)C/C=C/c1ccco1

conformer	shape	energy above the lowest (kcal/mol)
1	C1-P2-C4-C5 75°; P2-C4-C5-C6 -112°; C5-C6-C7-C8 180°	0.00
2	C1-P2-C4-C5 56°; P2-C4-C5-C6 -103°; C5-C6-C7-C8 178°	0.00
3	C1-P2-C4-C5 170°; P2-C4-C5-C6 107°; C5-C6-C7-C8 -178°	0.81
4	C1-P2-C4-C5 175°; P2-C4-C5-C6 -111°; C5-C6-C7-C8 -7°	1.15
5	C1-P2-C4-C5 -53°; P2-C4-C5-C6 104°; C5-C6-C7-C8 6°	1.37

CP(C)C/C=C\c1ccco1

conformer	shape	energy above the lowest (kcal/mol)
1	C1-P2-C4-C5 46°; P2-C4-C5-C6 97°; C5-C6-C7-C8 -178°	0.00
2	C1-P2-C4-C5 175°; P2-C4-C5-C6 -106°; C5-C6-C7-C8 -180°	0.23
3	C1-P2-C4-C5 48°; P2-C4-C5-C6 -101°; C5-C6-C7-C8 12°	1.01
4	C1-P2-C4-C5 -65°; P2-C4-C5-C6 -92°; C5-C6-C7-C8 26°	1.03
5	C1-P2-C4-C5 -74°; P2-C4-C5-C6 117°; C5-C6-C7-C8 24°	1.65

N[C@H]1[C@H](C(=O)Oc2c[nH]nn2)O[C@]2(B(O)O)NNC[C@H]12

conformer	shape	energy above the lowest (kcal/mol)
1	H21-N1-C2-C3 -73°; C2-C3-C4-O5 127°; C3-C4-O6-C7 -180°; C4-O6-C7-C8 4°; O12-C13-B14-O15 178°; hydrogen bond O16-H···O12 2.18 Å	0.00
2	H21-N1-C2-C3 178°; C2-C3-C4-O5 81°; C3-C4-O6-C7 170°; C4-O6-C7-C8 97°; O12-C13-B14-O15 178°; hydrogen bond O16-H···O12 2.18 Å	0.88
3	H21-N1-C2-C3 -72°; C2-C3-C4-O5 -60°; C3-C4-O6-C7 -178°; C4-O6-C7-C8 -2°; O12-C13-B14-O15 176°; hydrogen bond O16-H···O12 2.22 Å	3.37
4	H21-N1-C2-C3 -71°; C2-C3-C4-O5 -68°; C3-C4-O6-C7 -176°; C4-O6-C7-C8 -2°; O12-C13-B14-O15 24°	5.14
5	H21-N1-C2-C3 65°; C2-C3-C4-O5 51°; C3-C4-O6-C7 180°; C4-O6-C7-C8 -2°; O12-C13-B14-O15 -112°	12.02

N[C@H]1[C@H](C(=O)Oc2c[nH]nn2)O[C@@]2(B(O)O)NNC[C@@H]12

conformer	shape	energy above the lowest (kcal/mol)
1	H21-N1-C2-C3 60°; C2-C3-C4-O5 -100°; C3-C4-O6-C7 -173°; C4-O6-C7-C8 -11°; O12-C13-B14-O15 -15°; hydrogen bond O15-H···O5 2.04 Å	0.00
2	H21-N1-C2-C3 66°; C2-C3-C4-O5 -96°; C3-C4-O6-C7 -173°; C4-O6-C7-C8 -13°; O12-C13-B14-O15 -16°; hydrogen bond O15-H···O5 2.04 Å	0.47
3	H21-N1-C2-C3 174°; C2-C3-C4-O5 -110°; C3-C4-O6-C7 -176°; C4-O6-C7-C8 -9°; O12-C13-B14-O15 -13°; hydrogen bond O15-H···O12 2.14 Å	0.61
4	H21-N1-C2-C3 55°; C2-C3-C4-O5 81°; C3-C4-O6-C7 176°; C4-O6-C7-C8 3°; O12-C13-B14-O15 169°; hydrogen bond O16-H···O12 2.25 Å	1.36
5	H21-N1-C2-C3 170°; C2-C3-C4-O5 112°; C3-C4-O6-C7 179°; C4-O6-C7-C8 1°; O12-C13-B14-O15 -15°; hydrogen bond O15-H···O12 2.23 Å	6.12

NC(=O)[C@H]1CN[C@H](/C=N\O)[C@@H]2c3ccnnc3C[C@@H]21

conformer	shape	energy above the lowest (kcal/mol)
1	H20-N1-C2-O3 -175°; N1-C2-C4-C5 117°; N6-C7-C8-N9 164°; C8-N9-O10-H28 -179°; C2 on C4 equatorial; C8 on C7 equatorial; C12 on C11 axial; C18 on C19 equatorial	0.00
2	H20-N1-C2-O3 -4°; N1-C2-C4-C5 113°; N6-C7-C8-N9 164°; C8-N9-O10-H28 -177°; C2 on C4 equatorial; C8 on C7 equatorial; C12 on C11 axial; C18 on C19 equatorial	0.43
3	H20-N1-C2-O3 -175°; N1-C2-C4-C5 116°; N6-C7-C8-N9 64°; C8-N9-O10-H28 178°; C2 on C4 equatorial; C8 on C7 equatorial; C12 on C11 axial; C18 on C19 equatorial; hydrogen bond N6-H···O10 2.21 Å	1.37

CC(=O)O[C@H](Cl)CC(N)=O

conformer	shape	energy above the lowest (kcal/mol)
1	C1-C2-O4-C5 -178°; C2-O4-C5-Cl6 -86°; O4-C5-C7-C8 -67°; C5-C7-C8-N9 153°; C7-C8-N9-H17 -3°	0.00
2	C1-C2-O4-C5 176°; C2-O4-C5-Cl6 -82°; O4-C5-C7-C8 -173°; C5-C7-C8-N9 -125°; C7-C8-N9-H17 17°	0.43
3	C1-C2-O4-C5 -174°; C2-O4-C5-Cl6 72°; O4-C5-C7-C8 -50°; C5-C7-C8-N9 109°; C7-C8-N9-H17 -8°	1.71
4	C1-C2-O4-C5 -171°; C2-O4-C5-Cl6 -140°; O4-C5-C7-C8 -62°; C5-C7-C8-N9 -99°; C7-C8-N9-H17 170°	1.84